**Conformers of O=C[C@]1(CNC(=O)OCOC(F)(F)F)NCC[C@]1(F)Cl, calculated (gas phase, atoms numbered as in the SMILES, hydrogens last, ±0.1 kcal/mol)**

conformer,shape,energy above the lowest (kcal/mol)
1,O1-C2-C3-C4 -1°; C2-C3-C4-N5 -58°; C3-C4-N5-C6 -88°; C4-N5-C6-O7 -2°; N5-C6-O8-C9 -170°; hydrogen bond N15-H···O7 2.16 Å,0.00
2,O1-C2-C3-C4 -12°; C2-C3-C4-N5 -60°; C3-C4-N5-C6 -90°; C4-N5-C6-O7 1°; N5-C6-O8-C9 -171°; hydrogen bond N15-H···O7 2.15 Å,1.57
3,O1-C2-C3-C4 -13°; C2-C3-C4-N5 -59°; C3-C4-N5-C6 -90°; C4-N5-C6-O7 1°; N5-C6-O8-C9 -179°; hydrogen bond N15-H···O7 2.13 Å,2.26
4,O1-C2-C3-C4 -143°; C2-C3-C4-N5 -158°; C3-C4-N5-C6 129°; C4-N5-C6-O7 -7°; N5-C6-O8-C9 172°,2.70
5,O1-C2-C3-C4 -138°; C2-C3-C4-N5 -165°; C3-C4-N5-C6 88°; C4-N5-C6-O7 4°; N5-C6-O8-C9 170°,2.71